## Electron affinities of radicals, calculated (isolated molecules, 298.15 K, ±2 kJ/mol)

radical: anion, electron affinity (kJ/mol)
CC[CH]S(=O)(=O)NCC(C)(C)C: CC[CH-]S(=O)(=O)NCC(C)(C)C, 186.0
CCCS(=O)(=O)[N]CC(C)(C)C: CCCS(=O)(=O)[N-]CC(C)(C)C, 283.3
CC[CH]S(=O)(=O)NCC(C)=O: CC[CH-]S(=O)(=O)NCC(C)=O, 198.4
CCCS(=O)(=O)[N]CC(C)=O: CCCS(=O)(=O)[N-]CC(C)=O, 325.0
CCCS(=O)(=O)N[CH]C(C)=O: CCCS(=O)(=O)N[CH-]C(C)=O, 220.3
[CH2]C(=O)CNS(=O)(=O)CCC: [CH2-]C(=O)CNS(=O)(=O)CCC, 261.6
CC[CH]S(=O)(=O)NCC(N)=O: CC[CH-]S(=O)(=O)NCC(N)=O, 231.2
CCCS(=O)(=O)[N]CC(N)=O: CCCS(=O)(=O)[N-]CC(N)=O, 327.3
CCCS(=O)(=O)N[CH]C(N)=O: CCCS(=O)(=O)N[CH-]C(N)=O, 202.1
CCCS(=O)(=O)NCC([NH])=O: CCCS(=O)(=O)NCC([NH-])=O, 341.7
CC[CH]S(=O)(=O)NCC1CC1: CC[CH-]S(=O)(=O)NCC1CC1, 186.7
CCCS(=O)(=O)[N]CC1CC1: CCCS(=O)(=O)[N-]CC1CC1, 281.8
CC[CH]S(=O)(=O)NCN: CC[CH-]S(=O)(=O)NCN, 198.8
CCCS(=O)(=O)[N]CN: CCCS(=O)(=O)[N-]CN, 301.5
CC[CH]S(=O)(=O)NCN(C)C: CC[CH-]S(=O)(=O)NCN(C)C, 185.2
CCCS(=O)(=O)[N]CN(C)C: CCCS(=O)(=O)[N-]CN(C)C, 296.0